# Conformers (calculated, gas phase, atoms numbered as in the SMILES, hydrogens last, from a machine-learned potential, ±0.1 kcal/mol)

## COc1ccc([C@@H](F)CS(C)(=O)=O)cc1

{"conformer": "1", "shape": "C1-O2-C3-C4 0°; C5-C6-C7-F8 133°; C6-C7-C9-S10 66°; C7-C9-S10-C11 -83°", "delta_e_kcal_per_mol": 0.00}
{"conformer": "2", "shape": "C1-O2-C3-C4 0°; C5-C6-C7-F8 137°; C6-C7-C9-S10 170°; C7-C9-S10-C11 72°", "delta_e_kcal_per_mol": 0.01}
{"conformer": "3", "shape": "C1-O2-C3-C4 -180°; C5-C6-C7-F8 151°; C6-C7-C9-S10 168°; C7-C9-S10-C11 73°", "delta_e_kcal_per_mol": 0.17}

## C#Cc1c(C(F)F)ccc2ccc(C(N)=O)cc12

{"conformer": "1", "shape": "C3-C4-C5-F6 -123°; C12-C13-C14-N15 162°; C13-C14-N15-H25 -21°", "delta_e_kcal_per_mol": 0.00}
{"conformer": "2", "shape": "C3-C4-C5-F6 117°; C12-C13-C14-N15 18°; C13-C14-N15-H25 172°", "delta_e_kcal_per_mol": 0.70}
{"conformer": "3", "shape": "C3-C4-C5-F6 60°; C12-C13-C14-N15 161°; C13-C14-N15-H25 -20°", "delta_e_kcal_per_mol": 2.38}
{"conformer": "4", "shape": "C3-C4-C5-F6 59°; C12-C13-C14-N15 -21°; C13-C14-N15-H25 -22°", "delta_e_kcal_per_mol": 3.50}

## C=CC[C@@H](CO)Cc1ccc(C)cc1

{"conformer": "1", "shape": "C1-C2-C3-C4 -122°; C2-C3-C4-C5 52°; C3-C4-C5-O6 57°; C4-C5-O6-H23 -79°; C3-C4-C7-C8 172°", "delta_e_kcal_per_mol": 0.00}
{"conformer": "2", "shape": "C1-C2-C3-C4 119°; C2-C3-C4-C5 169°; C3-C4-C5-O6 63°; C4-C5-O6-H23 179°; C3-C4-C7-C8 175°", "delta_e_kcal_per_mol": 0.41}
{"conformer": "3", "shape": "C1-C2-C3-C4 109°; C2-C3-C4-C5 57°; C3-C4-C5-O6 59°; C4-C5-O6-H23 175°; C3-C4-C7-C8 176°", "delta_e_kcal_per_mol": 0.68}
{"conformer": "4", "shape": "C1-C2-C3-C4 129°; C2-C3-C4-C5 169°; C3-C4-C5-O6 48°; C4-C5-O6-H23 65°; C3-C4-C7-C8 -71°", "delta_e_kcal_per_mol": 0.74}
{"conformer": "5", "shape": "C1-C2-C3-C4 121°; C2-C3-C4-C5 -53°; C3-C4-C5-O6 -53°; C4-C5-O6-H23 77°; C3-C4-C7-C8 59°", "delta_e_kcal_per_mol": 0.75}

## CC#CC/C(=N/C)[C@@H]1CO1

{"conformer": "1", "shape": "C3-C4-C5-N6 112°; C4-C5-C8-C9 64°", "delta_e_kcal_per_mol": 0.00}
{"conformer": "2", "shape": "C3-C4-C5-N6 -116°; C4-C5-C8-C9 93°", "delta_e_kcal_per_mol": 0.60}
{"conformer": "3", "shape": "C3-C4-C5-N6 -118°; C4-C5-C8-C9 94°", "delta_e_kcal_per_mol": 0.64}
{"conformer": "4", "shape": "C3-C4-C5-N6 132°; C4-C5-C8-C9 -61°", "delta_e_kcal_per_mol": 1.07}
{"conformer": "5", "shape": "C3-C4-C5-N6 133°; C4-C5-C8-C9 -62°", "delta_e_kcal_per_mol": 1.08}

## CC#CC/C(=N\C)[C@@H]1CO1

{"conformer": "1", "shape": "C3-C4-C5-N6 83°; C4-C5-C8-C9 34°", "delta_e_kcal_per_mol": 0.00}
{"conformer": "2", "shape": "C3-C4-C5-N6 82°; C4-C5-C8-C9 34°", "delta_e_kcal_per_mol": 0.00}
{"conformer": "3", "shape": "C3-C4-C5-N6 84°; C4-C5-C8-C9 34°", "delta_e_kcal_per_mol": 0.01}
{"conformer": "4", "shape": "C3-C4-C5-N6 -92°; C4-C5-C8-C9 145°", "delta_e_kcal_per_mol": 3.11}
{"conformer": "5", "shape": "C3-C4-C5-N6 -92°; C4-C5-C8-C9 145°", "delta_e_kcal_per_mol": 3.12}

## CCC(=S)c1ccc(OC)cc1

{"conformer": "1", "shape": "C1-C2-C3-S4 98°; C2-C3-C5-C6 177°; C7-C8-O9-C10 179°", "delta_e_kcal_per_mol": 0.00}
{"conformer": "2", "shape": "C1-C2-C3-S4 101°; C2-C3-C5-C6 -6°; C7-C8-O9-C10 -179°", "delta_e_kcal_per_mol": 0.00}
{"conformer": "3", "shape": "C1-C2-C3-S4 -103°; C2-C3-C5-C6 10°; C7-C8-O9-C10 179°", "delta_e_kcal_per_mol": 0.01}